Isomers, computed (isolated molecules, 298.15 K)

C16H12F3NO2 (±0.3 kcal/mol):

| isomer | relative enthalpy (kcal/mol) |
| --- | --- |
| O/N=C(/OC(F)(F)F)c1ccccc1/C=C/c1ccccc1 | 0.0 |
| O/N=C(\OC(F)(F)F)c1ccccc1/C=C/c1ccccc1 | 0.0 |
| O/N=C(/OC(F)(F)F)c1ccccc1/C=C\c1ccccc1 | 1.6 |
| O/N=C(\OC(F)(F)F)c1ccccc1/C=C\c1ccccc1 | 2.3 |

C7H11NO (±0.19 kcal/mol):

| isomer | relative enthalpy (kcal/mol) |
| --- | --- |
| NC(=O)/C=C/CC1CC1 | 0.0 |
| NC(=O)/C=C\CC1CC1 | 1.7 |

C4H6N6O2 (±0.2 kcal/mol):

| isomer | relative enthalpy (kcal/mol) |
| --- | --- |
| CC(=O)O/N=C/Nc1nnn[nH]1 | 0.0 |
| CC(=O)O/N=C\Nc1nnn[nH]1 | 2.6 |

C16H20ClN3 (±0.3 kcal/mol):

| isomer | relative enthalpy (kcal/mol) |
| --- | --- |
| Cl[C@H]1CCC[C@H](CCc2ccc3nnncc3c2)CC1 | 0.0 |
| Cl[C@H]1CCC[C@@H](CCc2ccc3nnncc3c2)CC1 | 0.2 |

C6H9NO2 (±0.19 kcal/mol):

| isomer | relative enthalpy (kcal/mol) |
| --- | --- |
| CC(=O)C/C=N/CC=O | 0.0 |
| CC(=O)C/C=N\CC=O | 2.7 |

C18H24N2O2S (±0.3 kcal/mol):

| isomer | relative enthalpy (kcal/mol) |
| --- | --- |
| CC(=O)N[C@]12CC[C@H](C(N)=O)CC[C@@]1(CSc1ccccc1)C2 | 0.0 |
| CC(=O)N[C@]12CC[C@@H](C(N)=O)CC[C@@]1(CSc1ccccc1)C2 | 4.4 |
| CC(=O)N[C@]12CC[C@H](C(N)=O)CC[C@]1(CSc1ccccc1)C2 | 23.4 |
| CC(=O)N[C@]12CC[C@@H](C(N)=O)CC[C@]1(CSc1ccccc1)C2 | 24.0 |

C8H15ClO3 (±0.5 kcal/mol):

| isomer | relative enthalpy (kcal/mol) |
| --- | --- |
| COCCC(=O)O[C@H](C)CCCl | 0.0 |
| COCC[C@H](C)OC(=O)CCCl | 0.9 |

C8H15NO3S (±0.2 kcal/mol):

| isomer | relative enthalpy (kcal/mol) |
| --- | --- |
| C=C[C@H](CCO)N/C=C\S(C)(=O)=O | 0.0 |
| C=C[C@H](CCO)N/C=C/S(C)(=O)=O | 2.1 |